# Conformers, computed (isolated molecules, atoms numbered as in the SMILES, hydrogens last, machine-learned potential, ±0.004 eV)

## CCOC1(CC(=O)[C@]23CC[C@H]([Si](C)(C)C)N[C@@H]2CNCN3)CC1

conformer: shape | ΔE (eV)
1: C1-C2-O3-C4 170°; C2-O3-C4-C5 70°; O3-C4-C5-C6 -86°; C4-C5-C6-O7 -13°; C5-C6-C8-C9 -89°; hydrogen bond N16-H···O7 2.21 Å | 0.000
2: C1-C2-O3-C4 171°; C2-O3-C4-C5 -124°; O3-C4-C5-C6 62°; C4-C5-C6-O7 28°; C5-C6-C8-C9 -93°; hydrogen bond N16-H···O7 2.23 Å; hydrogen bond N19-H···O3 2.24 Å | 0.022
3: C1-C2-O3-C4 -170°; C2-O3-C4-C5 -72°; O3-C4-C5-C6 -168°; C4-C5-C6-O7 -32°; C5-C6-C8-C9 -79°; hydrogen bond N16-H···O7 2.23 Å | 0.062
4: C1-C2-O3-C4 -169°; C2-O3-C4-C5 -80°; O3-C4-C5-C6 74°; C4-C5-C6-O7 -101°; C5-C6-C8-C9 -96°; hydrogen bond N16-H···O7 2.23 Å | 0.092
5: C1-C2-O3-C4 -170°; C2-O3-C4-C5 -73°; O3-C4-C5-C6 -172°; C4-C5-C6-O7 -14°; C5-C6-C8-C9 -89°; hydrogen bond N16-H···O7 2.21 Å | 0.096

## CCOC1(CC(=O)[C@]23CC[C@@H]([Si](C)(C)C)N[C@H]2CNCN3)CC1

1: C1-C2-O3-C4 -178°; C2-O3-C4-C5 -76°; O3-C4-C5-C6 -69°; C4-C5-C6-O7 -57°; C5-C6-C8-C9 -80°; C6 on C8 equatorial; N21 on C8 axial; Si12 on C11 equatorial; C18 on C17 equatorial; C6 on C8 axial; C9 on C8 equatorial; N16 on C17 axial | 0.000
2: C1-C2-O3-C4 -168°; C2-O3-C4-C5 -75°; O3-C4-C5-C6 84°; C4-C5-C6-O7 15°; C5-C6-C8-C9 -83°; C6 on C8 equatorial; N21 on C8 axial; Si12 on C11 equatorial; C18 on C17 equatorial; C6 on C8 axial; C9 on C8 equatorial; N16 on C17 axial | 0.082
3: C1-C2-O3-C4 71°; C2-O3-C4-C5 65°; O3-C4-C5-C6 -88°; C4-C5-C6-O7 -17°; C5-C6-C8-C9 -82°; C6 on C8 equatorial; N21 on C8 axial; Si12 on C11 equatorial; C18 on C17 equatorial; C6 on C8 axial; C9 on C8 equatorial; N16 on C17 axial | 0.133
4: C1-C2-O3-C4 -110°; C2-O3-C4-C5 74°; O3-C4-C5-C6 166°; C4-C5-C6-O7 45°; C5-C6-C8-C9 -78°; C6 on C8 equatorial; N21 on C8 axial; Si12 on C11 equatorial; C18 on C17 equatorial; C6 on C8 axial; C9 on C8 equatorial; N16 on C17 axial | 0.140
5: C1-C2-O3-C4 178°; C2-O3-C4-C5 -79°; O3-C4-C5-C6 -65°; C4-C5-C6-O7 -48°; C5-C6-C8-C9 -71°; C6 on C8 equatorial; N21 on C8 axial; Si12 on C11 equatorial; C18 on C17 equatorial; C6 on C8 axial; C9 on C8 equatorial; N16 on C17 axial | 0.168

## CCOC1(CC(=O)[C@]23CC[C@@H]([Si](C)(C)C)N[C@@H]2CNCN3)CC1

1: C1-C2-O3-C4 -174°; C2-O3-C4-C5 -72°; O3-C4-C5-C6 98°; C4-C5-C6-O7 -19°; C5-C6-C8-C9 -77°; C6 on C8 axial; N21 on C8 equatorial; Si12 on C11 axial; C18 on C17 equatorial; C6 on C8 axial; C9 on C8 equatorial; N16 on C17 equatorial; hydrogen bond N16-H···O7 2.19 Å | 0.000
2: C1-C2-O3-C4 176°; C2-O3-C4-C5 -81°; O3-C4-C5-C6 -65°; C4-C5-C6-O7 -51°; C5-C6-C8-C9 -64° | 0.043
3: C1-C2-O3-C4 177°; C2-O3-C4-C5 -79°; O3-C4-C5-C6 -67°; C4-C5-C6-O7 -52°; C5-C6-C8-C9 -71°; C6 on C8 axial; N21 on C8 equatorial; Si12 on C11 axial; C18 on C17 equatorial; C6 on C8 axial; C9 on C8 equatorial; N16 on C17 equatorial; hydrogen bond N16-H···O7 2.24 Å | 0.097
4: C1-C2-O3-C4 -173°; C2-O3-C4-C5 -73°; O3-C4-C5-C6 -167°; C4-C5-C6-O7 -54°; C5-C6-C8-C9 -67° | 0.114
5: C1-C2-O3-C4 -170°; C2-O3-C4-C5 -73°; O3-C4-C5-C6 86°; C4-C5-C6-O7 10°; C5-C6-C8-C9 95°; C6 on C8 axial; N21 on C8 equatorial; Si12 on C11 axial; C18 on C17 equatorial; C6 on C8 axial; C9 on C8 equatorial; N16 on C17 equatorial | 0.181

## CO/C(C[SiH3])=N\Cc1ccc(C#N)cc1

1: C1-O2-C3-C4 0°; O2-C3-C4-Si5 -179°; C3-N6-C7-C8 -177°; N6-C7-C8-C9 10° | 0.000
2: C1-O2-C3-C4 1°; O2-C3-C4-Si5 -179°; C3-N6-C7-C8 -79°; N6-C7-C8-C9 -59° | 0.028
3: C1-O2-C3-C4 3°; O2-C3-C4-Si5 179°; C3-N6-C7-C8 -83°; N6-C7-C8-C9 -69° | 0.028
4: C1-O2-C3-C4 12°; O2-C3-C4-Si5 85°; C3-N6-C7-C8 -179°; N6-C7-C8-C9 4° | 0.074

## CC(=O)/N=C\C=O

1: C1-C2-N4-C5 110°; N4-C5-C6-O7 -180° | 0.000
2: C1-C2-N4-C5 -102°; N4-C5-C6-O7 16° | 0.042

## Nc1ccc(N[C@H]2CC[C@H](/C=N/O)[C@H](OC(F)(F)F)O2)c(Cl)c1

1: H24-N1-C2-C3 28°; C4-C5-N6-C7 -38°; C5-N6-C7-C8 -167°; C9-C10-C11-N12 14°; C11-N12-O13-H36 -180°; N6 on C7 axial; C11 on C10 axial; O15 on C14 equatorial | 0.000
2: H24-N1-C2-C3 28°; C4-C5-N6-C7 28°; C5-N6-C7-C8 160°; C9-C10-C11-N12 101°; C11-N12-O13-H36 -178°; N6 on C7 axial; C11 on C10 axial; O15 on C14 equatorial | 0.004
3: H24-N1-C2-C3 157°; C4-C5-N6-C7 -80°; C5-N6-C7-C8 -59°; C9-C10-C11-N12 124°; C11-N12-O13-H36 -180°; N6 on C7 equatorial; C11 on C10 equatorial; O15 on C14 axial | 0.019
4: H24-N1-C2-C3 27°; C4-C5-N6-C7 27°; C5-N6-C7-C8 158°; C9-C10-C11-N12 120°; C11-N12-O13-H36 -180° | 0.071